## Conformers of C=C[C@H](CF)S/C=C/CC#N (computed, gas phase, atoms numbered as in the SMILES, hydrogens last, ±0.004 eV)

conformer,shape,ΔE (eV)
1,C1-C2-C3-C4 14°; C2-C3-C4-F5 172°; C2-C3-S6-C7 62°; C3-S6-C7-C8 149°; C7-C8-C9-C10 7°,0.000
2,C1-C2-C3-C4 -126°; C2-C3-C4-F5 -60°; C2-C3-S6-C7 -67°; C3-S6-C7-C8 172°; C7-C8-C9-C10 1°,0.004
3,C1-C2-C3-C4 -125°; C2-C3-C4-F5 65°; C2-C3-S6-C7 -172°; C3-S6-C7-C8 -149°; C7-C8-C9-C10 -4°,0.010
4,C1-C2-C3-C4 3°; C2-C3-C4-F5 66°; C2-C3-S6-C7 -161°; C3-S6-C7-C8 -148°; C7-C8-C9-C10 -4°,0.011
5,C1-C2-C3-C4 9°; C2-C3-C4-F5 -66°; C2-C3-S6-C7 55°; C3-S6-C7-C8 -176°; C7-C8-C9-C10 -122°,0.055